## Reaction thermochemistry, calculated (isolated molecules, 298.15 K, machine-learned potential, ±3 kJ/mol)

| reaction | type | ΔH (kJ/mol) | ΔG (kJ/mol) | log10 K |
| --- | --- | --- | --- | --- |
| C#CC1CCN(OC(C)=O)C(=O)C1 + chlorine, ClCl = C#CC1CC(=O)N(OC(C)=O)CC1Cl + hydrogen chloride, Cl | chlorination of a saturated carbon | -117.8 | -115.0 | 20.1 |
| C#CC1CCN(OC(C)=O)C(=O)C1 + chlorine, ClCl = C#CC1(Cl)CCN(OC(C)=O)C(=O)C1 + hydrogen chloride, Cl | chlorination of a saturated carbon | -115.9 | -113.0 | 19.8 |